Calculated conformers of COC(=O)c1cccc2cc(C(C)C)[nH]c12 (gas phase, atoms numbered as in the SMILES, hydrogens last, ±0.4 kJ/mol)

conformer	shape	relative energy (kJ/mol)
1	C1-O2-C3-O4 0°; O2-C3-C5-C6 -1°; C10-C11-C12-C13 -116°; hydrogen bond N15-H···O4 2.17 Å	0.00
2	C1-O2-C3-O4 0°; O2-C3-C5-C6 0°; C10-C11-C12-C13 -118°; hydrogen bond N15-H···O4 2.15 Å	0.66
3	C1-O2-C3-O4 0°; O2-C3-C5-C6 0°; C10-C11-C12-C13 -62°; hydrogen bond N15-H···O4 2.17 Å	4.30
4	C1-O2-C3-O4 0°; O2-C3-C5-C6 180°; C10-C11-C12-C13 118°	9.50